## Calculated reaction energies (gas phase, 298.15 K, machine-learned potential, ±4 kJ/mol)

reaction: type, heat of reaction (kJ/mol)
O=Cc1cc(Cc2ccccc2)on1 + O[N+](=O)[O-] (nitric acid) = O=Cc1noc(Cc2ccccc2)c1[N+](=O)[O-] + O (water): nitration of the aromatic ring with nitric acid, -80.7